Computed conformers (gas phase, atoms numbered as in the SMILES, hydrogens last, from a machine-learned potential, ±0.4 kJ/mol)

**CO[C@@]1(C=O)S[C@H](S(=O)(=O)N[Si](C)(C)CCCO)[C@@H](Cl)NC[C@@H]1C**

{"conformer": "1", "shape": "C1-O2-C3-C4 -67°; O2-C3-C4-O5 166°; S6-C7-S8-O9 -174°; C7-S8-N11-Si12 -130°; S8-N11-Si12-C13 -170°; hydrogen bond O18-H···O9 2.08 Å", "energy_above_the_lowest_kj_per_mol": 0.00}
{"conformer": "2", "shape": "C1-O2-C3-C4 -61°; O2-C3-C4-O5 -5°; S6-C7-S8-O9 177°; C7-S8-N11-Si12 84°; S8-N11-Si12-C13 65°", "energy_above_the_lowest_kj_per_mol": 1.95}
{"conformer": "3", "shape": "C1-O2-C3-C4 -58°; O2-C3-C4-O5 -16°; S6-C7-S8-O9 173°; C7-S8-N11-Si12 -123°; S8-N11-Si12-C13 -63°", "energy_above_the_lowest_kj_per_mol": 17.25}
{"conformer": "4", "shape": "C1-O2-C3-C4 180°; O2-C3-C4-O5 175°; S6-C7-S8-O9 180°; C7-S8-N11-Si12 -101°; S8-N11-Si12-C13 122°", "energy_above_the_lowest_kj_per_mol": 19.92}
{"conformer": "5", "shape": "C1-O2-C3-C4 -71°; O2-C3-C4-O5 -142°; S6-C7-S8-O9 -46°; C7-S8-N11-Si12 105°; S8-N11-Si12-C13 -82°; hydrogen bond O18-H···O5 2.25 Å", "energy_above_the_lowest_kj_per_mol": 25.11}

**CC(C)(C)CC=C=CC(F)(F)F**

{"conformer": "1", "shape": "C1-C2-C5-C6 -179°; C2-C5-C6-C7 -112°; C7-C8-C9-F10 121°", "energy_above_the_lowest_kj_per_mol": 0.00}
{"conformer": "2", "shape": "C1-C2-C5-C6 -62°; C2-C5-C6-C7 116°; C7-C8-C9-F10 0°", "energy_above_the_lowest_kj_per_mol": 1.59}
{"conformer": "3", "shape": "C1-C2-C5-C6 57°; C2-C5-C6-C7 110°; C7-C8-C9-F10 -120°", "energy_above_the_lowest_kj_per_mol": 1.61}

**CC(=O)Oc1cscc1C**

{"conformer": "1", "shape": "C1-C2-O4-C5 -180°; C2-O4-C5-C6 -1°", "energy_above_the_lowest_kj_per_mol": 0.00}
{"conformer": "2", "shape": "C1-C2-O4-C5 180°; C2-O4-C5-C6 113°", "energy_above_the_lowest_kj_per_mol": 1.05}
{"conformer": "3", "shape": "C1-C2-O4-C5 -6°; C2-O4-C5-C6 97°", "energy_above_the_lowest_kj_per_mol": 17.44}

**C=C[C@@H]1CN(Cl)CCO1**

{"conformer": "1", "shape": "C1-C2-C3-C4 118°; C2 on C3 equatorial; Cl6 on N5 equatorial", "energy_above_the_lowest_kj_per_mol": 0.00}
{"conformer": "2", "shape": "C1-C2-C3-C4 -112°; C2 on C3 equatorial; Cl6 on N5 equatorial", "energy_above_the_lowest_kj_per_mol": 1.18}
{"conformer": "3", "shape": "C1-C2-C3-C4 -13°; C2 on C3 equatorial; Cl6 on N5 equatorial", "energy_above_the_lowest_kj_per_mol": 4.13}
{"conformer": "4", "shape": "C1-C2-C3-C4 -112°; C2 on C3 equatorial; Cl6 on N5 axial", "energy_above_the_lowest_kj_per_mol": 8.18}
{"conformer": "5", "shape": "C1-C2-C3-C4 1°; C2 on C3 axial; Cl6 on N5 equatorial", "energy_above_the_lowest_kj_per_mol": 8.77}